# Geometry of c1cc2nc3c(cc2cn1)OCCC3, C11H10N2O, calculated (isolated molecules, Å, at the energy minimum)

Rotational constants (GHz): 2.079, 0.450, 0.375

24
c1cc2nc3c(cc2cn1)OCCC3
C -0.772 3.926 0.725
C 0.103 2.937 1.088
C -0.049 1.650 0.527
N 0.809 0.654 0.870
C 0.637 -0.536 0.337
C -0.413 -0.821 -0.588
C -1.276 0.177 -0.953
C -1.105 1.454 -0.387
C -1.941 2.561 -0.683
N -1.795 3.754 -0.158
O -0.575 -2.044 -1.160
C 0.125 -3.129 -0.550
C 1.565 -2.767 -0.269
C 1.599 -1.621 0.732
H -0.682 4.921 1.139
H 0.902 3.116 1.791
H -2.069 -0.024 -1.661
H -2.758 2.430 -1.386
H 0.036 -3.951 -1.255
H -0.388 -3.404 0.377
H 2.093 -3.638 0.119
H 2.046 -2.475 -1.204
H 2.591 -1.183 0.827
H 1.316 -1.986 1.723